Calculated enthalpies of isomers (isolated molecules, 298.15 K):

C9H13BO3 (±0.01 eV):

isomer: enthalpy above the lowest of these (eV)
C=C[C@@H](C#CC)OC/C=C/B(O)O: 0.000
C=C[C@@H](C#CC)OC/C=C\B(O)O: 0.006

C11H11BN2O2 (±0.03 eV):

OB(O)c1nccc(Cc2ccccc2)n1: 0.000
OB(O)c1cnc(Cc2ccccc2)cn1: 0.181

C4H7ClN2O (±0.008 eV):

NC(=O)C/C=N/CCl: 0.000
NC(=O)C/C=N\CCl: 0.136

C13H14FNO (±0.03 eV):

CCc1ccc2c(OCF)ccc(C)c2n1: 0.000
CC(C)(C)c1cc(-c2ccc(F)cc2)on1: 1.182

C7H9NOS (±0.009 eV):

N#C[C@@H]1CCC(=O)[C@@H](S)C1: 0.000
N#C[C@@H]1CCC(=O)[C@H](S)C1: 0.038

C10H19N3O4 (±0.03 eV):

CO[C@@H](C(=O)O)C(C)(C)[C@@H]1CNCN1/C=N/O: 0.000
CN[C@@H]1CO[C@@]2(N(O)/C=N/OC)COCC[C@@H]12: 2.543

C5H10BNO4 (±0.009 eV):

CC(=O)N/C=C(\O)CB(O)O: 0.000
CC(=O)N/C=C(/O)CB(O)O: 0.128

C5H6N4O3 (±0.02 eV):

NNc1cnc(C(=O)O)nc1O: 0.000
CC(=O)Nc1nc([N+](=O)[O-])c[nH]1: 1.639
CC(=O)Nc1c[nH]c([N+](=O)[O-])n1: 1.862
CC(=O)Nc1cc([N+](=O)[O-])[nH]n1: 2.427